**Bond dissociation enthalpies of C#CCNc1cccc(N)c1 (calculated, gas phase, 298.15 K, from a machine-learned potential, ±2 kJ/mol)**

| bond | radicals formed | bond dissociation enthalpy (kJ/mol) |
| --- | --- | --- |
| C-C | [C]#C + [CH2]Nc1cccc(N)c1 | 477 |
| C-N | C#C[CH2] + [NH]c1cccc(N)c1 | 251 |
| C-N | C#CC[NH] + Nc1c[c]ccc1 | 421 |
| C-N | C#CCNc1c[c]ccc1 + [NH2] | 435 |
| C-H | [C]#CCNc1cccc(N)c1 + [H] | 554 |
| C-H | C#C[CH]Nc1cccc(N)c1 + [H] | 333 |
| N-H | C#CC[N]c1cccc(N)c1 + [H] | 372 |
| C-H | C#CCNc1[c]ccc(N)c1 + [H] | 476 |
| C-H | C#CCNc1c[c]cc(N)c1 + [H] | 470 |
| C-H | C#CCNc1cc[c]c(N)c1 + [H] | 478 |
| N-H | C#CCNc1cccc([NH])c1 + [H] | 379 |
| C-H | C#CCNc1[c]c(N)ccc1 + [H] | 474 |